Electron affinities of radicals, computed (isolated molecules, 298.15 K, ±0.5 kcal/mol)

{"radical": "[NH]CCOC1CCCCO1", "anion": "[NH-]CCOC1CCCCO1", "electron_affinity_kcal_per_mol": 18.9}